## Bond strengths, calculated (gas phase, 298.15 K, machine-learned potential, ±1.8 kJ/mol)

### Sc1ccnnn1

bond: radicals formed | bond dissociation enthalpy (kJ/mol)
C-H: Sc1[c]cnnn1 + [H] (hydrogen atom) | 466.0
C-H: Sc1c[c]nnn1 + [H] (hydrogen atom) | 452.8
S-H: [S]c1ccnnn1 + [H] (hydrogen atom) | 375.9
C-S: [SH] (sulfanyl radical) + [c]1ccnnn1 | 357.0

### Sc1cn[nH]c1

C-H: Sc1[c][nH]nc1 + [H] (hydrogen atom) | 504.2
C-H: Sc1[c]n[nH]c1 + [H] (hydrogen atom) | 494.7
N-H: SC1=C[N]N=C1 + [H] (hydrogen atom) | 420.1
C-S: [SH] (sulfanyl radical) + [c]1cn[nH]c1 | 395.3
S-H: [S]c1cn[nH]c1 + [H] (hydrogen atom) | 325.2

### Sc1cn[nH]n1

C-H: Sc1[c]n[nH]n1 + [H] (hydrogen atom) | 504.6
N-H: SC1=N[N]N=C1 + [H] (hydrogen atom) | 421.1
C-S: [SH] (sulfanyl radical) + [c]1cn[nH]n1 | 390.8
S-H: [S]c1cn[nH]n1 + [H] (hydrogen atom) | 339.0

### Sc1cnncn1

C-H: Sc1cnn[c]n1 + [H] (hydrogen atom) | 461.1
C-H: Sc1[c]nncn1 + [H] (hydrogen atom) | 453.9
S-H: [S]c1cnncn1 + [H] (hydrogen atom) | 375.8
C-S: [SH] (sulfanyl radical) + [c]1cnncn1 | 350.5